# Calculated geometry and vibrations (isolated molecules, Å, at the energy minimum)

## OCC[C@H]1CC[C@@H](B(O)O)[C@@H]1B(O)O, C7H16B2O5

Vibrational wavenumbers, cm⁻¹: 19, 51, 76, 94, 106, 120, 158, 169, 179, 232, 265, 274, 295, 331, 375, 421, 438, 489, 506, 527, 536, 570, 588, 622, 653, 674, 700, 772, 819, 867, 882, 903, 944, 957, 990, 1009, 1022, 1040, 1046, 1053, 1078, 1082, 1117, 1125, 1131, 1162, 1176, 1201, 1248, 1256, 1268, 1281, 1312, 1326, 1333, 1336, 1347, 1370, 1390, 1401, 1405, 1418, 1433, 1457, 1475, 1489, 1507, 1521, 2976, 3009, 3014, 3018, 3024, 3039, 3047, 3056, 3068, 3070, 3094, 3783, 3843, 3847, 3853, 3890
Zero-point energy: 158.8 kcal/mol
Entropy at 298.15 K (vibrations below 60 cm^-1 counted as 60): 509.8 J/(mol K)
Rotational constants (GHz): 0.935, 0.517, 0.396

30
OCC[C@H]1CC[C@@H](B(O)O)[C@@H]1B(O)O C7H16B2O5
H -1.43 -0.81 1.49
H 0.26 3.11 -1.07
C -0.63 -1.19 0.84
H 0.44 2.72 2.21
C 0.16 0.00 0.25
H -2.13 -2.45 -0.19
H -0.81 1.55 -2.74
B 0.68 1.03 1.33
H -1.38 1.38 -0.34
H -1.27 -3.52 1.92
O 0.06 2.24 1.48
H 2.45 2.69 -0.65
C -1.73 -0.56 -1.23
C -0.79 0.60 -0.81
O 1.68 0.73 2.21
H 0.54 0.45 -2.50
C -0.07 1.21 -2.01
O -0.33 -3.43 2.12
B 0.20 -2.26 1.63
O 1.54 -2.08 1.84
C -1.30 -1.78 -0.42
H -2.77 -0.31 -1.00
H -0.56 -2.36 -0.97
H -1.68 -0.76 -2.30
H 1.93 -2.83 2.31
H 1.03 -0.41 -0.26
H 1.99 -0.17 2.10
O 1.96 1.93 -0.96
H 1.13 2.89 -2.60
C 0.82 2.40 -1.68

## CSc1nc(NC(C)=O)c[nH]1, C6H9N3OS

Vibrational wavenumbers, cm⁻¹: 29, 43, 64, 101, 113, 152, 183, 214, 311, 341, 349, 415, 477, 491, 503, 607, 632, 655, 712, 743, 746, 802, 967, 985, 988, 1002, 1017, 1044, 1059, 1099, 1218, 1256, 1294, 1354, 1360, 1408, 1461, 1464, 1480, 1486, 1495, 1507, 1580, 1640, 1746, 3058, 3065, 3138, 3155, 3165, 3169, 3326, 3657, 3678
Zero-point energy: 97.2 kcal/mol
Entropy at 298.15 K (vibrations below 60 cm^-1 counted as 60): 455.8 J/(mol K)
Rotational constants (GHz): 2.859, 0.441, 0.384

20
CSc1nc(NC(C)=O)c[nH]1 C6H9N3OS
H 1.43 0.21 -1.09
C -1.59 -0.78 -0.07
C -0.99 0.29 1.77
N 0.04 0.42 0.96
C -0.34 -0.25 -0.19
H -2.87 -0.65 1.63
H 1.62 -1.72 -3.90
O -0.71 -1.48 -2.67
H 2.35 -0.34 -3.05
H -2.19 -1.35 -0.75
N 0.56 -0.27 -1.24
S -1.12 0.92 3.39
H 1.08 -0.09 -4.26
H 1.28 0.92 3.40
N -1.99 -0.42 1.21
C 0.51 1.67 3.51
C 1.42 -0.74 -3.46
H 0.56 2.12 4.50
H 0.63 2.44 2.75
C 0.32 -0.88 -2.44

## FC(F)(F)O/C=C/[C@H]1CO1, C5H5F3O2

Vibrational wavenumbers, cm⁻¹: 23, 58, 94, 123, 200, 244, 340, 427, 438, 473, 566, 627, 678, 695, 809, 830, 882, 925, 943, 973, 1065, 1102, 1164, 1171, 1180, 1213, 1255, 1280, 1310, 1326, 1349, 1436, 1525, 1741, 3117, 3137, 3197, 3218, 3231
Zero-point energy: 63.4 kcal/mol
Entropy at 298.15 K (vibrations below 60 cm^-1 counted as 60): 406.0 J/(mol K)
Rotational constants (GHz): 3.595, 0.578, 0.562

15
FC(F)(F)O/C=C/[C@H]1CO1 C5H5F3O2
C -2.16 -0.47 -1.52
F 2.66 1.50 1.15
H 0.22 1.10 0.07
C -0.74 -0.86 -1.55
C 0.05 -0.99 -0.31
C 1.76 1.02 2.01
H -2.61 -0.26 -0.56
C 0.44 0.08 0.37
F 0.90 2.01 2.27
O 1.14 -0.08 1.55
H 0.32 -1.98 0.03
F 2.38 0.70 3.13
O -1.14 0.46 -1.92
H -2.82 -0.78 -2.32
H -0.41 -1.47 -2.39

## FC(F)(F)O/C=C\[C@H]1CO1, C5H5F3O2

Vibrational wavenumbers, cm⁻¹: 14, 58, 90, 104, 208, 278, 329, 435, 448, 558, 568, 625, 631, 734, 755, 844, 850, 921, 931, 957, 1070, 1100, 1160, 1167, 1195, 1213, 1254, 1278, 1283, 1325, 1380, 1471, 1530, 1740, 3110, 3170, 3204, 3208, 3235
Zero-point energy: 63.5 kcal/mol
Entropy at 298.15 K (vibrations below 60 cm^-1 counted as 60): 406.3 J/(mol K)
Rotational constants (GHz): 3.595, 0.556, 0.544

15
FC(F)(F)O/C=C\[C@H]1CO1 C5H5F3O2
O -1.76 -1.84 -1.21
C -0.00 -0.15 -0.99
H -3.44 -0.64 -0.70
F 1.66 0.75 3.10
H -1.31 -0.84 0.61
O 0.85 0.38 1.14
H 1.88 0.77 -0.64
F 2.99 -0.01 1.58
C -1.25 -0.73 -0.47
F 2.31 2.02 1.48
C 0.97 0.35 -0.24
C -2.49 -0.62 -1.23
H -2.48 -0.10 -2.18
C 1.94 0.78 1.81
H 0.13 -0.14 -2.06

## CC[C@@H]1CC[C@@](C)([C@H](O)[N+](=O)[O-])CC1, C10H19NO3

Vibrational wavenumbers, cm⁻¹: 35, 57, 88, 106, 130, 190, 194, 212, 232, 253, 265, 293, 301, 331, 368, 394, 403, 419, 438, 471, 478, 542, 626, 694, 746, 767, 794, 799, 831, 894, 918, 930, 932, 972, 997, 1002, 1016, 1052, 1064, 1081, 1117, 1129, 1146, 1173, 1184, 1219, 1224, 1277, 1279, 1294, 1305, 1319, 1322, 1348, 1363, 1370, 1385, 1393, 1400, 1405, 1413, 1419, 1423, 1430, 1481, 1485, 1490, 1495, 1507, 1509, 1512, 1516, 1522, 1618, 2981, 3012, 3015, 3019, 3024, 3028, 3038, 3045, 3056, 3070, 3083, 3085, 3091, 3110, 3117, 3120, 3123, 3137, 3764
Zero-point energy: 182.6 kcal/mol
Entropy at 298.15 K (vibrations below 60 cm^-1 counted as 60): 497.4 J/(mol K)
Rotational constants (GHz): 1.521, 0.360, 0.325

33
CC[C@@H]1CC[C@@](C)([C@H](O)[N+](=O)[O-])CC1 C10H19NO3
H 1.94 0.07 1.06
H 0.59 -1.72 -2.49
O -2.46 -2.10 -3.03
H 1.56 0.16 -1.49
O -0.51 -0.51 -3.66
H 0.06 -1.08 2.15
H 1.70 1.33 4.56
H -1.46 -0.42 -3.82
H 1.62 2.19 -0.13
H -2.04 0.93 -2.06
H -1.94 1.00 -0.31
C -0.29 -1.22 0.04
C -1.87 0.33 -1.17
C -0.51 -0.35 -1.20
C 1.16 1.47 2.47
O -1.11 -3.36 -1.88
C 1.53 0.67 3.71
H 0.62 -1.82 -0.10
C -0.37 -1.21 -2.48
H -1.05 0.13 1.55
H 0.45 1.34 -2.15
C 1.01 0.62 1.21
N -1.39 -2.33 -2.47
H -1.11 -1.93 0.16
H 0.22 2.00 2.64
H 2.45 0.11 3.55
C 0.62 0.69 -1.29
C 0.78 1.50 -0.01
C -0.12 -0.40 1.32
H -0.10 2.12 0.15
H 0.76 -0.04 3.99
H -2.68 -0.40 -1.09
H 1.92 2.23 2.29

## CC(=O)NC[C@H](O)[C@H](O)C=O, C6H11NO4

Vibrational wavenumbers, cm⁻¹: 30, 47, 67, 75, 126, 186, 204, 240, 266, 329, 352, 403, 433, 454, 471, 510, 596, 629, 669, 693, 782, 810, 859, 939, 990, 1011, 1039, 1064, 1112, 1134, 1168, 1182, 1255, 1292, 1301, 1325, 1328, 1377, 1380, 1403, 1411, 1441, 1472, 1480, 1492, 1498, 1571, 1717, 1761, 2990, 3034, 3041, 3063, 3071, 3145, 3148, 3154, 3581, 3663, 3701
Zero-point energy: 112.9 kcal/mol
Entropy at 298.15 K (vibrations below 60 cm^-1 counted as 60): 456.1 J/(mol K)
Rotational constants (GHz): 1.945, 0.646, 0.593

22
CC(=O)NC[C@H](O)[C@H](O)C=O C6H11NO4
H -0.75 -3.31 -0.92
C -1.00 -1.22 -1.18
O 2.69 1.31 2.56
H 0.65 2.43 0.08
H -1.87 -0.55 0.53
H -1.53 1.67 0.33
O -0.25 -0.97 -2.13
C 1.03 0.55 1.05
H -2.17 -2.67 -0.07
O 1.35 1.09 -1.27
H 3.18 0.97 0.63
H 0.93 0.36 -1.75
C 0.54 1.37 -0.15
H 1.09 -0.50 0.73
H -1.19 1.48 -1.40
C 2.43 0.97 1.43
H -2.18 -2.85 -1.83
N -1.35 -0.28 -0.29
O 0.17 0.69 2.14
C -1.57 -2.60 -0.97
C -0.95 1.11 -0.40
H 0.73 0.96 2.89